Calculated positions (Å) and forces (eV/Å, ±0.009), one bond to hydrogen stretched or pressed. Atoms in the order of the SMILES, hydrogens last

molecule                       bond     relaxed length (Å)  length (Å)  force on H, away from its neighbour (eV/Å)  energy above the relaxed shape (eV)
CC(C)C(CO)CO                   C5–H18   1.088               1.000       3.760                                       0.151
CS/N=C\C=C/c1ccc(C(F)(F)F)cc1  C5–H21   1.084               0.955       6.540                                       0.373
O=C=C(CCl)Cc1ccc(Cl)cc1        C12–H20  1.079               1.187       -2.811                                      0.167
Fc1ccc(/C=C\C=N\c2ccccc2)cc1   C4–H19   1.082               1.407       -4.752                                      1.041

CC(C)C(CO)CO

C1: at (1.041, 1.490, -1.012); force (-0.015, -0.022, 0.000)
C2: at (0.802, 0.110, -0.406); force (0.019, 0.005, -0.012)
C3: at (2.075, -0.392, 0.265); force (-0.024, -0.010, 0.048)
C4: at (-0.373, 0.116, 0.583); force (-0.079, 0.001, -0.048)
C5: at (-0.612, -1.255, 1.222); force (-2.694, 0.890, -2.114)
O6: at (-0.712, -2.306, 0.280); force (-0.042, -0.034, -0.073)
C7: at (-1.665, 0.635, -0.027); force (0.002, 0.034, 0.008)
O8: at (-2.038, -0.231, -1.104); force (0.033, -0.018, 0.016)
H9: at (1.928, 1.472, -1.645); force (-0.005, 0.008, 0.002)
H10: at (1.205, 2.236, -0.231); force (0.005, 0.004, 0.005)
H11: at (0.206, 1.818, -1.628); force (0.008, 0.004, 0.003)
H12: at (0.553, -0.580, -1.214); force (-0.004, 0.005, -0.003)
H13: at (2.320, 0.218, 1.139); force (-0.002, -0.006, -0.019)
H14: at (2.916, -0.334, -0.425); force (0.018, 0.003, -0.013)
H15: at (1.981, -1.428, 0.585); force (-0.005, 0.005, 0.001)
H16: at (-0.126, 0.806, 1.399); force (0.005, 0.014, 0.011)
H17: at (-1.517, -1.202, 1.840); force (-0.062, 0.027, -0.038)
H18: at (0.147, -1.493, 1.828); force (2.873, -0.897, 2.254)
H19: at (-1.324, -2.007, -0.399); force (-0.006, -0.018, -0.006)
H20: at (-2.446, 0.636, 0.739); force (0.004, -0.002, -0.008)
H21: at (-1.545, 1.657, -0.391); force (-0.001, -0.003, -0.007)
H22: at (-2.880, 0.058, -1.454); force (-0.029, 0.012, -0.010)

CS/N=C\C=C/c1ccc(C(F)(F)F)cc1

C1: at (-3.334, 2.188, 4.270); force (-0.005, 0.024, 0.003)
S2: at (-2.675, 0.686, 3.555); force (0.001, -0.028, 0.002)
N3: at (-2.028, 1.379, 2.161); force (0.008, 0.002, -0.039)
C4: at (-1.509, 0.620, 1.259); force (0.073, 0.043, -0.080)
C5: at (-1.490, -0.835, 1.255); force (4.015, 2.868, -3.898)
C6: at (-0.749, -1.608, 0.440); force (0.094, 0.091, -0.083)
C7: at (0.276, -1.158, -0.511); force (-0.035, -0.046, -0.019)
C8: at (0.412, -1.834, -1.730); force (0.006, 0.007, 0.016)
C9: at (1.360, -1.441, -2.660); force (-0.005, -0.011, -0.011)
C10: at (2.205, -0.374, -2.372); force (0.003, 0.000, 0.012)
C11: at (3.206, 0.076, -3.393); force (-0.004, 0.005, -0.027)
F12: at (3.656, -0.943, -4.134); force (-0.001, 0.005, 0.008)
F13: at (2.674, 0.967, -4.245); force (0.003, -0.005, 0.008)
F14: at (4.268, 0.662, -2.832); force (0.002, 0.001, 0.005)
C15: at (2.104, 0.292, -1.156); force (0.010, 0.014, -0.021)
C16: at (1.147, -0.101, -0.231); force (0.016, 0.014, 0.021)
H17: at (-4.100, 2.611, 3.627); force (0.003, -0.008, 0.004)
H18: at (-2.535, 2.906, 4.428); force (-0.005, -0.011, 0.002)
H19: at (-3.772, 1.909, 5.227); force (0.000, 0.001, 0.006)
H20: at (-1.095, 1.140, 0.402); force (0.007, 0.026, 0.007)
H21: at (-2.102, -1.265, 1.849); force (-4.172, -2.970, 4.067)
H22: at (-0.926, -2.677, 0.462); force (-0.009, -0.012, 0.013)
H23: at (-0.240, -2.669, -1.948); force (0.002, 0.004, -0.002)
H24: at (1.452, -1.965, -3.600); force (0.004, 0.001, 0.003)
H25: at (2.780, 1.103, -0.928); force (-0.006, -0.011, 0.005)
H26: at (1.098, 0.394, 0.728); force (-0.004, -0.006, -0.007)

O=C=C(CCl)Cc1ccc(Cl)cc1

O1: at (2.435, 3.263, 1.350); force (0.027, 0.037, -0.001)
C2: at (1.693, 2.369, 1.364); force (-0.053, -0.067, 0.002)
C3: at (0.857, 1.351, 1.352); force (0.014, 0.039, -0.004)
C4: at (1.164, 0.148, 2.168); force (0.021, -0.013, 0.002)
Cl5: at (-0.007, -0.050, 3.530); force (-0.002, 0.003, -0.003)
C6: at (-0.432, 1.421, 0.560); force (0.011, 0.009, -0.008)
C7: at (-0.554, 0.258, -0.390); force (0.007, -0.019, -0.042)
C8: at (0.161, 0.242, -1.588); force (-0.011, -0.022, 0.008)
C9: at (0.081, -0.840, -2.455); force (0.010, 0.055, 0.024)
C10: at (-0.720, -1.922, -2.112); force (-0.080, -0.147, -0.009)
Cl11: at (-0.825, -3.275, -3.188); force (0.008, 0.011, 0.000)
C12: at (-1.437, -1.935, -0.925); force (-1.483, -2.037, 0.624)
C13: at (-1.348, -0.841, -0.070); force (-0.064, -0.062, 0.032)
H14: at (2.152, 0.188, 2.614); force (-0.011, 0.002, -0.003)
H15: at (1.065, -0.757, 1.575); force (-0.001, 0.002, 0.008)
H16: at (-1.271, 1.413, 1.257); force (-0.009, -0.001, 0.012)
H17: at (-0.475, 2.361, 0.010); force (0.005, -0.010, 0.009)
H18: at (0.789, 1.084, -1.847); force (0.009, 0.015, -0.006)
H19: at (0.628, -0.848, -3.386); force (-0.005, -0.010, 0.005)
H20: at (-2.114, -2.871, -0.652); force (1.604, 2.212, -0.660)
H21: at (-1.903, -0.845, 0.859); force (0.003, 0.006, 0.011)

Fc1ccc(/C=C\C=N\c2ccccc2)cc1

F1: at (-0.845, -4.313, 3.194); force (-0.009, 0.056, 0.011)
C2: at (-0.567, -3.008, 3.041); force (0.060, -0.026, -0.065)
C3: at (-1.203, -2.090, 3.857); force (-0.239, 0.180, 0.277)
C4: at (-0.900, -0.746, 3.699); force (-1.807, 2.723, 2.388)
C5: at (0.009, -0.315, 2.727); force (-0.146, 0.362, 0.206)
C6: at (0.296, 1.121, 2.598); force (0.029, 0.005, 0.004)
C7: at (0.463, 1.816, 1.459); force (-0.007, -0.001, -0.027)
C8: at (0.269, 1.296, 0.117); force (-0.005, 0.007, -0.003)
N9: at (0.537, 2.029, -0.899); force (0.005, -0.009, -0.009)
C10: at (0.329, 1.478, -2.180); force (-0.011, 0.017, -0.020)
C11: at (0.673, 0.163, -2.503); force (-0.006, 0.004, -0.010)
C12: at (0.461, -0.317, -3.791); force (0.009, 0.013, 0.016)
C13: at (-0.098, 0.505, -4.762); force (-0.006, -0.010, -0.019)
C14: at (-0.429, 1.819, -4.445); force (-0.004, 0.041, 0.026)
C15: at (-0.202, 2.310, -3.167); force (0.007, -0.038, -0.022)
C16: at (0.645, -1.279, 1.938); force (-0.036, -0.109, 0.039)
C17: at (0.360, -2.631, 2.088); force (0.010, 0.022, -0.018)
H18: at (-1.912, -2.432, 4.598); force (0.030, 0.000, -0.032)
H19: at (-1.530, 0.206, 4.522); force (2.131, -3.204, -2.789)
H20: at (0.368, 1.666, 3.532); force (-0.009, -0.020, 0.004)
H21: at (0.713, 2.868, 1.511); force (0.002, 0.000, -0.003)
H22: at (-0.157, 0.297, 0.004); force (-0.003, -0.002, 0.005)
H23: at (1.133, -0.470, -1.756); force (0.007, -0.009, 0.008)
H24: at (0.743, -1.332, -4.036); force (-0.003, -0.003, 0.000)
H25: at (-0.261, 0.131, -5.763); force (0.003, -0.005, 0.006)
H26: at (-0.855, 2.467, -5.199); force (0.010, -0.015, 0.012)
H27: at (-0.437, 3.332, -2.909); force (-0.002, 0.012, 0.002)
H28: at (1.395, -0.972, 1.223); force (-0.012, 0.020, 0.014)
H29: at (0.854, -3.382, 1.491); force (0.003, -0.014, -0.003)